Distorted molecules: computed positions (Å) and forces (kcal/mol/Å, ±0.2); atoms in the order of the SMILES, hydrogens last

C[S@](=O)[C@H](O)/C=C\C(=O)[C@@H]1CO1

Energy above the relaxed shape: 23.6 kcal/mol

atom x y z Fx Fy Fz
C1 0.091 -0.034 -3.193 0.2 0.0 -0.6
S2 0.796 -1.284 -2.112 -0.1 -0.1 0.6
O3 0.513 -2.587 -2.785 -0.1 0.0 -0.2
C4 -0.559 -1.281 -0.821 0.3 0.3 0.0
O5 -1.665 -1.873 -1.423 -0.3 0.1 -0.2
C6 -0.908 0.086 -0.363 0.5 -1.4 0.0
C7 -0.294 0.802 0.591 -0.5 1.4 1.2
C8 0.852 0.300 1.374 9.6 -4.9 0.3
O9 1.511 -0.672 1.053 -2.3 0.9 -1.0
C10 1.183 1.018 2.645 84.9 -5.8 38.1
C11 0.105 1.367 3.581 2.4 -2.2 3.3
O12 0.720 2.363 2.774 4.6 -6.6 -2.7
H13 -0.955 -0.274 -3.374 0.0 0.1 0.0
H14 0.209 0.949 -2.742 0.0 -0.1 0.0
H15 0.658 -0.092 -4.118 -0.2 0.2 0.3
H16 -0.123 -1.894 -0.031 -0.1 0.1 0.1
H17 -1.302 -2.572 -1.998 0.1 -0.1 0.0
H18 -1.760 0.515 -0.877 -0.1 0.3 0.0
H19 -0.660 1.788 0.838 -0.2 0.3 0.0
H20 2.473 0.762 3.142 -98.7 17.7 -39.1
H21 0.333 1.419 4.637 0.0 0.0 0.0
H22 -0.918 1.131 3.317 -0.2 -0.2 0.0

NC/C=C/C=C/C=C/Cc1ccccc1

Energy above the relaxed shape: 154.4 kcal/mol

atom x y z Fx Fy Fz
N1 0.807 -1.255 -6.286 -39.1 -44.9 32.2
C2 1.698 -0.442 -5.373 63.0 -48.5 -31.1
C3 1.458 -0.697 -3.944 -43.4 46.4 37.1
C4 0.899 0.232 -3.108 40.7 -37.9 34.6
C5 0.698 0.115 -1.646 -83.7 101.7 -2.5
C6 -0.033 1.243 -0.889 93.3 -79.6 -85.0
C7 -0.401 1.036 0.505 50.9 -29.8 -111.9
C8 -0.689 2.123 1.106 -41.8 -97.8 177.7
C9 -1.147 1.889 2.653 118.6 169.6 -49.0
C10 -0.906 0.662 3.243 22.6 -104.0 34.4
C11 0.248 0.078 3.836 58.7 224.1 -30.8
C12 0.508 -1.094 4.356 -29.2 -34.7 3.2
C13 -0.541 -1.890 4.303 -161.5 -117.9 -17.7
C14 -2.026 -1.495 3.619 147.7 -16.0 41.2
C15 -1.947 -0.189 3.095 -72.6 -100.4 25.3
H16 0.983 -2.370 -6.060 -16.7 88.0 -12.7
H17 -0.271 -1.061 -6.032 74.6 -15.7 -11.1
H18 2.834 -0.834 -5.622 -61.1 20.2 10.3
H19 1.751 0.635 -5.636 -14.0 -15.9 3.4
H20 1.398 -1.637 -3.477 17.6 -39.6 -5.9
H21 0.823 1.181 -3.468 -10.4 63.5 -24.0
H22 0.704 -0.877 -1.287 1.8 -20.4 21.9
H23 0.088 2.292 -1.383 -16.0 -45.3 24.0
H24 -0.181 0.040 0.861 -14.5 2.7 12.8
H25 -0.739 3.038 0.790 -6.9 111.2 -48.3
H26 -0.392 2.636 3.166 -30.3 -19.8 -14.0
H27 -2.033 2.459 2.620 -39.7 -9.5 22.6
H28 1.117 0.898 4.045 -43.4 -39.3 -19.6
H29 1.383 -1.342 4.829 44.6 -10.9 19.9
H30 -0.526 -2.974 4.725 0.6 46.1 -16.3
H31 -2.721 -2.365 3.546 8.3 33.8 -0.8
H32 -2.875 0.111 2.696 -18.7 20.5 -20.0

O=C(Cc1ccc(C(F)(F)F)cc1)SCCF

Energy above the relaxed shape: 143.3 kcal/mol

atom x y z Fx Fy Fz
O1 -2.616 0.937 0.631 67.0 -149.4 8.1
C2 -2.062 -0.366 0.689 -96.0 223.7 11.4
C3 -1.800 -1.035 -0.491 -37.1 -116.4 -106.3
C4 -0.492 -0.782 -1.125 15.1 52.2 -3.6
C5 -0.370 0.465 -1.763 338.1 -236.3 2.8
C6 0.996 0.832 -2.213 -65.2 -18.7 28.7
C7 2.043 -0.084 -1.950 -26.8 31.3 -66.0
C8 3.396 0.312 -2.605 -98.1 114.8 116.4
F9 4.148 -0.636 -2.650 93.7 -107.3 -50.9
F10 4.008 1.119 -1.533 -16.3 -2.6 -47.0
F11 3.278 1.085 -3.701 16.5 -25.1 19.8
C12 1.781 -1.382 -1.384 162.4 70.4 -44.4
C13 0.615 -1.603 -0.894 -109.3 -41.5 31.5
S14 -1.722 -1.102 2.107 16.4 -21.4 49.2
C15 -2.029 0.239 3.197 -1.3 -11.3 134.2
C16 -0.862 1.205 3.462 -15.2 22.7 -181.5
F17 -1.137 2.225 4.215 -24.5 37.4 64.3
H18 -1.955 -2.176 -0.369 13.4 33.1 5.9
H19 -2.579 -0.879 -1.293 11.8 12.3 25.1
H20 -1.044 1.004 -1.743 -265.7 219.2 -6.0
H21 1.004 1.841 -2.674 21.8 -22.3 5.7
H22 2.742 -1.948 -1.240 -36.2 -0.7 -0.1
H23 0.414 -2.513 -0.377 -1.3 -14.2 9.6
H24 -3.026 0.680 3.103 12.0 2.0 -11.3
H25 -2.021 -0.213 4.359 -15.1 5.2 -66.2
H26 -0.011 0.666 3.785 23.4 -7.3 3.2
H27 -0.770 1.809 2.297 16.4 -50.0 67.3